**Bond dissociation enthalpies (calculated, gas phase, 298.15 K, machine-learned potential, ±0.02 eV)**

**CC(=O)COCOCC1CO1**

| bond | radicals formed | bond dissociation enthalpy (eV) |
| --- | --- | --- |
| C-H | CC(=O)COCOC[C]1CO1 + [H] (hydrogen atom) | 4.501 |
| C-H | CC(=O)COCOCC1[CH]O1 + [H] (hydrogen atom) | 4.500 |
| C-H | CC(=O)CO[CH]OCC1CO1 + [H] (hydrogen atom) | 4.227 |
| C-H | [CH2]C(=O)COCOCC1CO1 + [H] (hydrogen atom) | 4.183 |
| C-C | [CH2]OCOCC(C)=O + [CH]1CO1 | 4.060 |
| C-H | CC(=O)COCO[CH]C1CO1 + [H] (hydrogen atom) | 4.048 |
| C-O | [CH2]OCC(C)=O + [O]CC1CO1 | 3.908 |
| C-O | CC(=O)C[O] + [CH2]OCC1CO1 | 3.837 |
| C-C | [CH3] (methyl radical) + O=[C]COCOCC1CO1 | 3.707 |
| C-H | CC(=O)[CH]OCOCC1CO1 + [H] (hydrogen atom) | 3.706 |
| C-O | CC(=O)COC[O] + [CH2]C1CO1 | 3.551 |
| C-C | C[C]=O (acetyl radical) + [CH2]OCOCC1CO1 | 3.476 |
| C-O | [CH2]C(C)=O + [O]COCC1CO1 | 3.360 |

**C=Cc1cc2ccc(C(C)=O)cc2o1**

| bond | radicals formed | bond dissociation enthalpy (eV) |
| --- | --- | --- |
| C-C | [CH]=C (vinyl radical) + CC(=O)c1ccc2c[c]oc2c1 | 5.491 |
| C-H | C=Cc1[c]c2ccc(C(C)=O)cc2o1 + [H] (hydrogen atom) | 5.221 |
| C-H | C=Cc1cc2ccc(C(C)=O)[c]c2o1 + [H] (hydrogen atom) | 4.951 |
| C-H | C=Cc1cc2[c]cc(C(C)=O)cc2o1 + [H] (hydrogen atom) | 4.922 |
| C-H | [CH]=Cc1cc2ccc(C(C)=O)cc2o1 + [H] (hydrogen atom) | 4.900 |
| C-H | C=Cc1cc2c[c]c(C(C)=O)cc2o1 + [H] (hydrogen atom) | 4.871 |
| C-H | C=[C]c1cc2ccc(C(C)=O)cc2o1 + [H] (hydrogen atom) | 4.496 |
| C-C | C=Cc1cc2cc[c]cc2o1 + C[C]=O (acetyl radical) | 4.281 |
| C-H | [CH2]C(=O)c1ccc2cc(C=C)oc2c1 + [H] (hydrogen atom) | 4.195 |
| C-C | C=Cc1cc2ccc([C]=O)cc2o1 + [CH3] (methyl radical) | 3.676 |